Isomers, calculated (isolated molecules, 298.15 K)

C11H9FN2O3 (±0.012 eV):

isomer: enthalpy above the lowest of these (eV)
NC(=O)[C@@H]1C(=O)NC(=O)[C@H]1c1ccc(F)cc1: 0.000
NC(=O)[C@@H]1C(=O)NC(=O)[C@@H]1c1ccc(F)cc1: 0.143

C13H13NO2S (±0.03 eV):

CS(=O)(=O)c1ccc(-c2ccc(N)cc2)cc1: 0.000
CNS(=O)(=O)c1cccc(-c2ccccc2)c1: 0.196
CS(=O)(=O)c1ccncc1Cc1ccccc1: 0.465
CO[C@@H](Sc1ccccc1)c1cc(O)ccn1: 0.567
CS(=O)(=O)c1ccc2ccc(C3CC3)nc2c1: 0.820
Nc1ccc(CC(=S)OCc2ccco2)cc1: 0.997
COc1ccc(/C(Cc2cccs2)=N/O)cc1: 2.084
C=CO[C@@H](/C=C/c1ccc(C#N)cc1)[S@](C)=O: 2.466